Enthalpies of isomers of C6H13N3O4S, calculated (isolated molecules, 298.15 K, from a machine-learned potential, ±1 kJ/mol)

isomer	enthalpy above the lowest of these (kJ/mol)
N[C@]1(/C=N\O)CC[C@H](S(N)(=O)=O)OC1	8.8
N[C@]1(/C=N/O)CC[C@H](S(N)(=O)=O)OC1	1.8
N[C@]1(/C=N/O)CC[C@@H](S(N)(=O)=O)OC1	0.0